Relaxed molecules, calculated positions (bohr). Atoms in the order of the SMILES, hydrogens last

## CC(=O)ON[C@@H](B(O)O)C(=O)O

C6 [C@@H]: H17, B7, C10 clockwise seen from N5

{"atoms": ["C", "C", "O", "O", "N", "C", "B", "O", "O", "C", "O", "O", "H", "H", "H", "H", "H", "H", "H", "H"],
 "positions": [[0.287, 0.182, -6.642], [0.656, -0.966, -4.082], [2.339, -2.373, -3.497], [-1.144, -0.121, -2.465], [-0.96, -1.261, 0.005], [-0.235, 0.633, 1.853], [-1.829, 0.354, 4.413], [-4.094, -0.846, 4.198], [-1.021, 1.314, 6.618], [2.57, 0.622, 2.453], [3.403, 2.023, 4.063], [4.031, -0.976, 1.224], [1.086, -1.074, -8.049], [-1.695, 0.548, -7.019], [1.307, 1.969, -6.698], [-2.776, -1.779, 0.328], [-0.672, 2.544, 1.175], [-4.987, -0.923, 5.774], [0.661, 2.019, 6.416], [3.074, -1.889, -0.069]]}

## N#C[C@@](O)(C[N+](=O)[O-])Oc1ccccc1

{"atoms": ["N", "C", "C", "O", "C", "N", "O", "O", "O", "C", "C", "C", "C", "C", "C", "H", "H", "H", "H", "H", "H", "H", "H"],
 "positions": [[4.164, 4.2, 1.349], [2.983, 2.423, 1.81], [1.384, 0.25, 2.599], [2.876, -1.891, 2.486], [0.453, 0.844, 5.282], [-1.365, -1.139, 6.137], [-3.355, -0.447, 7.032], [-0.69, -3.351, 5.917], [-0.83, 0.107, 1.169], [-0.701, -0.021, -1.447], [1.482, -0.55, -2.804], [1.345, -0.602, -5.432], [-0.92, -0.165, -6.678], [-3.091, 0.338, -5.281], [-2.987, 0.419, -2.664], [1.997, -3.182, 3.444], [2.031, 0.814, 6.594], [-0.55, 2.627, 5.339], [3.244, -0.952, -1.866], [3.039, -1.006, -6.499], [-0.998, -0.223, -8.717], [-4.867, 0.682, -6.226], [-4.643, 0.821, -1.54]]}

## C#CC[C@@H](O)[S@@](C)=O

C4 [C@@H]: H12, O5, S6 clockwise seen from C3

{"atoms": ["C", "C", "C", "C", "O", "S", "C", "O", "H", "H", "H", "H", "H", "H", "H", "H"],
 "positions": [[-4.801, 3.069, 2.192], [-3.981, 1.7, 0.566], [-2.901, 0.016, -1.33], [-0.438, -1.188, -0.424], [0.461, -2.983, -2.111], [2.009, 1.303, -0.237], [4.221, -0.498, 1.592], [2.981, 1.284, -2.893], [-5.544, 4.291, 3.598], [-4.212, -1.511, -1.765], [-2.538, 1.036, -3.086], [-0.666, -2.03, 1.442], [1.45, -2.035, -3.351], [3.516, -0.659, 3.517], [4.456, -2.342, 0.717], [5.99, 0.546, 1.573]]}